Conformers, computed (isolated molecules, atoms numbered as in the SMILES, hydrogens last, ±0.1 kcal/mol)

O=S(=O)(c1nnc(/C=N/O)o1)[C@H]1CC[C@@H]2Sc3cc[nH]c3C[C@@H]2C1

| conformer | shape | ΔE (kcal/mol) |
| --- | --- | --- |
| 1 | O1-S2-C4-N5 101°; N6-C7-C8-N9 180°; C8-N9-O10-H26 -180°; O1-S2-C12-C13 54°; S2 on C12 equatorial; S16 on C15 equatorial; C22 on C23 axial | 0.00 |
| 2 | O1-S2-C4-N5 133°; N6-C7-C8-N9 180°; C8-N9-O10-H26 -180°; O1-S2-C12-C13 -44°; S2 on C12 equatorial; S16 on C15 equatorial; C22 on C23 axial | 0.25 |
| 3 | O1-S2-C4-N5 139°; N6-C7-C8-N9 178°; C8-N9-O10-H26 -180°; O1-S2-C12-C13 179°; S2 on C12 axial; S16 on C15 axial; C22 on C23 equatorial | 0.47 |
| 4 | O1-S2-C4-N5 167°; N6-C7-C8-N9 180°; C8-N9-O10-H26 180°; O1-S2-C12-C13 51°; S2 on C12 axial; S16 on C15 axial; C22 on C23 equatorial | 1.25 |
| 5 | O1-S2-C4-N5 136°; N6-C7-C8-N9 2°; C8-N9-O10-H26 -180°; O1-S2-C12-C13 -39°; S2 on C12 axial; S16 on C15 axial; C22 on C23 equatorial | 1.79 |

O=S(=O)(c1nnc(/C=N\O)o1)[C@H]1CC[C@H]2Sc3cc[nH]c3C[C@@H]2C1

| conformer | shape | ΔE (kcal/mol) |
| --- | --- | --- |
| 1 | O1-S2-C4-N5 -146°; N6-C7-C8-N9 -162°; C8-N9-O10-H26 164°; O1-S2-C12-C13 -157°; S2 on C12 axial; S16 on C15 equatorial; C22 on C23 equatorial | 0.00 |
| 2 | O1-S2-C4-N5 -101°; N6-C7-C8-N9 0°; C8-N9-O10-H26 0°; O1-S2-C12-C13 -177°; S2 on C12 axial; S16 on C15 equatorial; C22 on C23 equatorial; hydrogen bond O10-H···N6 1.83 Å | 0.41 |
| 3 | O1-S2-C4-N5 -132°; N6-C7-C8-N9 179°; C8-N9-O10-H26 180°; O1-S2-C12-C13 -87°; S2 on C12 axial; S16 on C15 equatorial; C22 on C23 equatorial | 0.85 |

O=C[C@H](O)[C@H](O)Br

| conformer | shape | ΔE (kcal/mol) |
| --- | --- | --- |
| 1 | O1-C2-C3-O4 -4°; C2-C3-O4-H10 -6°; C2-C3-C5-O6 170°; C3-C5-O6-H12 -44°; hydrogen bond O4-H···O1 2.06 Å; hydrogen bond O6-H···O4 2.16 Å | 0.00 |
| 2 | O1-C2-C3-O4 -1°; C2-C3-O4-H10 -6°; C2-C3-C5-O6 48°; C3-C5-O6-H12 167°; hydrogen bond O4-H···O1 2.02 Å | 1.39 |
| 3 | O1-C2-C3-O4 -174°; C2-C3-O4-H10 -65°; C2-C3-C5-O6 -177°; C3-C5-O6-H12 -41° | 1.47 |
| 4 | O1-C2-C3-O4 0°; C2-C3-O4-H10 0°; C2-C3-C5-O6 -56°; C3-C5-O6-H12 -176°; hydrogen bond O4-H···O1 2.02 Å | 2.58 |
| 5 | O1-C2-C3-O4 -6°; C2-C3-O4-H10 9°; C2-C3-C5-O6 57°; C3-C5-O6-H12 52°; hydrogen bond O4-H···O1 1.99 Å | 2.87 |

C#CCN(C(=O)O)c1ccc(C)cc1

| conformer | shape | ΔE (kcal/mol) |
| --- | --- | --- |
| 1 | C2-C3-N4-C5 -81°; C3-N4-C5-O6 -6°; N4-C5-O7-H18 -179°; C3-N4-C8-C9 133° | 0.00 |
| 2 | C2-C3-N4-C5 81°; C3-N4-C5-O6 6°; N4-C5-O7-H18 179°; C3-N4-C8-C9 -133° | 0.01 |
| 3 | C2-C3-N4-C5 98°; C3-N4-C5-O6 5°; N4-C5-O7-H18 -179°; C3-N4-C8-C9 97° | 0.06 |
| 4 | C2-C3-N4-C5 80°; C3-N4-C5-O6 -174°; N4-C5-O7-H18 180°; C3-N4-C8-C9 32° | 0.22 |
| 5 | C2-C3-N4-C5 -86°; C3-N4-C5-O6 172°; N4-C5-O7-H18 -179°; C3-N4-C8-C9 67° | 1.04 |

C[C@H](CCl)OC(=O)CC(=O)O

| conformer | shape | ΔE (kcal/mol) |
| --- | --- | --- |
| 1 | C1-C2-C3-Cl4 175°; C1-C2-O5-C6 -88°; C2-O5-C6-O7 3°; O5-C6-C8-C9 -157°; C6-C8-C9-O10 159°; hydrogen bond O11-H···O7 1.77 Å | 0.00 |
| 2 | C1-C2-C3-Cl4 175°; C1-C2-O5-C6 -83°; C2-O5-C6-O7 -4°; O5-C6-C8-C9 -82°; C6-C8-C9-O10 0° | 0.07 |
| 3 | C1-C2-C3-Cl4 175°; C1-C2-O5-C6 -83°; C2-O5-C6-O7 -4°; O5-C6-C8-C9 -77°; C6-C8-C9-O10 -5° | 0.08 |
| 4 | C1-C2-C3-Cl4 67°; C1-C2-O5-C6 -155°; C2-O5-C6-O7 -2°; O5-C6-C8-C9 178°; C6-C8-C9-O10 -179°; hydrogen bond O11-H···O7 1.75 Å | 0.43 |
| 5 | C1-C2-C3-Cl4 66°; C1-C2-O5-C6 -153°; C2-O5-C6-O7 -6°; O5-C6-C8-C9 -78°; C6-C8-C9-O10 -2° | 0.47 |

CN(C)[C@H]1C(=O)NC(=O)[C@@H]1O

| conformer | shape | ΔE (kcal/mol) |
| --- | --- | --- |
| 1 | C1-N2-C4-C5 -46°; C8-C10-O11-H21 42° | 0.00 |
| 2 | C1-N2-C4-C5 173°; C8-C10-O11-H21 36° | 0.17 |
| 3 | C1-N2-C4-C5 -46°; C8-C10-O11-H21 176° | 1.83 |